Calculated reaction energies (gas phase, 298.15 K, ±0.4 to 1 kcal/mol)

reaction	type	heat of reaction (kcal/mol)	ΔG (kcal/mol)
CC(=O)OC(CP(C)C)[N+](=O)[O-] + water (O) -> acetic acid (CC(=O)O) + CP(C)CC(O)[N+](=O)[O-]	hydrolysis of the C(=O)-O bond	-0.6	-2.0
CC(=O)OC(CP(C)C)[N+](=O)[O-] + methane (C) -> CC(=O)OC[N+](=O)[O-] + CCP(C)C	exchange of groups with methane	8.2	5.5
CC(=O)OC(CP(C)C)[N+](=O)[O-] + 3 hydrogen ([H][H]) -> CC(=O)OC(N)CP(C)C + 2 water (O)	reduction of the nitro group with hydrogen	-110.6	-107.3
CC(=O)OC(CP(C)C)[N+](=O)[O-] + chlorine (ClCl) -> CC(=O)OC(Cl)(CP(C)C)[N+](=O)[O-] + hydrogen chloride (Cl)	chlorination of a saturated carbon	-21.5	-20.3
[N-]=[N+]=Nc1cccc(CC=O)c1 + chlorine (ClCl) -> [N-]=[N+]=Nc1cc(Cl)cc(CC=O)c1 + hydrogen chloride (Cl)	chlorination of the aromatic ring	-28.6	-28.0
[N-]=[N+]=Nc1cccc(CC=O)c1 + hydroxylamine (NO) -> [N-]=[N+]=Nc1cccc(CC=NO)c1 + water (O)	oxime formation	-13.3	-11.7
[N-]=[N+]=Nc1cccc(CC=O)c1 + methane (C) -> acetaldehyde (CC=O) + Cc1cccc(N=[N+]=[N-])c1	exchange of groups with methane	1.3	-1.3
[N-]=[N+]=Nc1cccc(CC=O)c1 + methanol (CO) -> COC(O)Cc1cccc(N=[N+]=[N-])c1	addition of methanol to the carbonyl group	-13.9	-0.5
NCC=NCF + methane (C) -> C=NCF + ethylamine (CCN)	exchange of groups with methane	8.5	7.0
NCC=NCF + hydrogen ([H][H]) -> NCCNCF	hydrogenation of the C=N bond	-24.4	-15.4
NCC=NCF + chlorine (ClCl) -> NCC=NC(F)Cl + hydrogen chloride (Cl)	chlorination of a saturated carbon	-29.2	-28.7
NCC=NCF + chlorine (ClCl) -> NC(Cl)C=NCF + hydrogen chloride (Cl)	chlorination of a saturated carbon	-32.6	-31.9
CSC(O)C=CC(=O)C1CCC1 + chlorine (ClCl) -> O=C(C=CC(O)SCCl)C1CCC1 + hydrogen chloride (Cl)	chlorination of a saturated carbon	-26.3	-25.5
CSC(O)C=CC(=O)C1CCC1 + hydrogen cyanide (C#N) -> CSC(O)C=CC(O)(C#N)C1CCC1	addition of hydrogen cyanide to the carbonyl group	-8.7	2.3
CSC(O)C=CC(=O)C1CCC1 + hydrogen chloride (Cl) -> CSC(O)CC(Cl)C(=O)C1CCC1	addition of hydrogen chloride to the C=C bond	-12.8	-1.2
CSC(O)C=CC(=O)C1CCC1 + hydrogen bromide (Br) -> CSC(O)CC(Br)C(=O)C1CCC1	addition of hydrogen bromide to the C=C bond	-14.7	-3.9
C#CCC(C=CC(C)=O)OC=C + hydroxylamine (NO) -> C#CCC(C=CC(C)=NO)OC=C + water (O)	oxime formation	-11.7	-10.3
C#CCC(C=CC(C)=O)OC=C + chlorine (ClCl) -> C#CC(Cl)C(C=CC(C)=O)OC=C + hydrogen chloride (Cl)	chlorination of a saturated carbon	-24.3	-23.8
C#CCC(C=CC(C)=O)OC=C + methane (C) -> ethylacetylene (C#CCC) + C=COCC=CC(C)=O	exchange of groups with methane	5.3	2.5
C#CCC(C=CC(C)=O)OC=C + hydrogen cyanide (C#N) -> C#CCC(C=CC(C)(O)C#N)OC=C	addition of hydrogen cyanide to the carbonyl group	-9.0	2.7
COC(=O)c1cccc2ccc(C(=O)O)cc12 + water (O) -> methanol (CO) + O=C(O)c1ccc2cccc(C(=O)O)c2c1	hydrolysis of the C(=O)-O bond	5.0	3.8
COC(=O)c1cccc2ccc(C(=O)O)cc12 + methane (C) -> methyl formate (COC=O) + Cc1cccc2ccc(C(=O)O)cc12	exchange of groups with methane	6.4	4.1
COC(=O)c1cccc2ccc(C(=O)O)cc12 + chlorine (ClCl) -> O=C(O)c1ccc2cccc(C(=O)OCCl)c2c1 + hydrogen chloride (Cl)	chlorination of a saturated carbon	-26.7	-26.2
COC(=O)c1cccc2ccc(C(=O)O)cc12 + chlorine (ClCl) -> COC(=O)c1cccc2c(Cl)cc(C(=O)O)cc12 + hydrogen chloride (Cl)	chlorination of the aromatic ring	-28.4	-27.7
NCCC(=O)COS(=O)(=O)O + methane (C) -> CCCN + O=CCOS(=O)(=O)O	exchange of groups with methane	14.4	11.4
NCCC(=O)COS(=O)(=O)O + methane (C) -> CCOS(=O)(=O)O + NCCC=O	exchange of groups with methane	11.4	7.2
NCCC(=O)COS(=O)(=O)O + chlorine (ClCl) -> NCC(Cl)C(=O)COS(=O)(=O)O + hydrogen chloride (Cl)	chlorination of a saturated carbon	-29.0	-28.0
NCCC(=O)COS(=O)(=O)O + methanol (CO) -> COC(O)(CCN)COS(=O)(=O)O	addition of methanol to the carbonyl group	-11.5	2.1
CC(=NO)S(C)=O + chlorine (ClCl) -> CC(=NO)S(=O)CCl + hydrogen chloride (Cl)	chlorination of a saturated carbon	-24.4	-23.8
CC(=NO)S(C)=O + methane (C) -> ethane (CC) + CS(=O)C=NO	exchange of groups with methane	9.4	8.7
CC(=NO)S(C)=O + hydrogen ([H][H]) -> CC(NO)S(C)=O	hydrogenation of the C=N bond	-17.4	-8.5
CC(=NO)S(C)=O + chlorine (ClCl) -> CS(=O)C(CCl)=NO + hydrogen chloride (Cl)	chlorination of a saturated carbon	-24.8	-24.2
CC(=O)Nc1cccc(C(=O)NCBr)c1 + water (O) -> acetic acid (CC(=O)O) + Nc1cccc(C(=O)NCBr)c1	hydrolysis of the C(=O)-N bond	1.8	0.3
CC(=O)Nc1cccc(C(=O)NCBr)c1 + nitric acid (O[N+](=O)[O-]) -> CC(=O)Nc1cc(C(=O)NCBr)ccc1[N+](=O)[O-] + water (O)	nitration of the aromatic ring with nitric acid	-29.2	-27.2
CC(=O)Nc1cccc(C(=O)NCBr)c1 + nitric acid (O[N+](=O)[O-]) -> CC(=O)Nc1ccc([N+](=O)[O-])c(C(=O)NCBr)c1 + water (O)	nitration of the aromatic ring with nitric acid	-24.0	-22.3
CC(=O)Nc1cccc(C(=O)NCBr)c1 + water (O) -> CC(=O)Nc1cccc(C(=O)O)c1 + NCBr	hydrolysis of the C(=O)-N bond	1.6	-0.2
Nc1cccnc1[N+](=O)[O-] + nitric acid (O[N+](=O)[O-]) -> Nc1ccc([N+](=O)[O-])nc1[N+](=O)[O-] + water (O)	nitration of the aromatic ring with nitric acid	-27.7	-26.7
Nc1cccnc1[N+](=O)[O-] + chlorine (ClCl) -> Nc1cc(Cl)cnc1[N+](=O)[O-] + hydrogen chloride (Cl)	chlorination of the aromatic ring	-28.1	-27.7
Nc1cccnc1[N+](=O)[O-] + 3 hydrogen ([H][H]) -> Nc1cccnc1N + 2 water (O)	reduction of the nitro group with hydrogen	-115.8	-112.4
Nc1cccnc1[N+](=O)[O-] + nitric acid (O[N+](=O)[O-]) -> Nc1c([N+](=O)[O-])ccnc1[N+](=O)[O-] + water (O)	nitration of the aromatic ring with nitric acid	-26.8	-25.1
CC(=O)NCC(=N)C1CO1 + hydrogen ([H][H]) -> CC(=O)NCC(N)C1CO1	hydrogenation of the C=N bond	-22.6	-13.7
CC(=O)NCC(=N)C1CO1 + water (O) -> acetic acid (CC(=O)O) + N=C(CN)C1CO1	hydrolysis of the C(=O)-N bond	5.4	3.6
CC(=O)NCC(=N)C1CO1 + chlorine (ClCl) -> N=C(CNC(=O)CCl)C1CO1 + hydrogen chloride (Cl)	chlorination of a saturated carbon	-28.3	-27.2
CC(=O)NCC(=N)C1CO1 + chlorine (ClCl) -> CC(=O)NCC(=N)C1(Cl)CO1 + hydrogen chloride (Cl)	chlorination of a saturated carbon	-30.3	-29.2
NCC(=O)C=CCC(F)(F)F + hydrogen cyanide (C#N) -> N#CC(O)(C=CCC(F)(F)F)CN	addition of hydrogen cyanide to the carbonyl group	-11.6	0.7
NCC(=O)C=CCC(F)(F)F + chlorine (ClCl) -> NCC(=O)C=CC(Cl)C(F)(F)F + hydrogen chloride (Cl)	chlorination of a saturated carbon	-23.7	-22.9
NCC(=O)C=CCC(F)(F)F + water (O) -> NCC(O)(O)C=CCC(F)(F)F	hydration of the carbonyl group	-7.7	4.9
NCC(=O)C=CCC(F)(F)F + water (O) -> NCC(=O)CC(O)CC(F)(F)F	addition of water to the C=C bond	-10.3	1.8